# Conformers of C=CC[C@@H](C=C)N/C=C\B(O)O, computed (isolated molecules, atoms numbered as in the SMILES, hydrogens last, ±0.1 kcal/mol)

conformer: shape | relative energy (kcal/mol)
1: C1-C2-C3-C4 -122°; C2-C3-C4-C5 170°; C3-C4-C5-C6 121°; C3-C4-N7-C8 155°; C4-N7-C8-C9 161°; hydrogen bond N7-H···O12 2.05 Å | 0.00
2: C1-C2-C3-C4 -121°; C2-C3-C4-C5 63°; C3-C4-C5-C6 -120°; C3-C4-N7-C8 171°; C4-N7-C8-C9 164°; hydrogen bond N7-H···O12 2.05 Å | 1.31
3: C1-C2-C3-C4 118°; C2-C3-C4-C5 -65°; C3-C4-C5-C6 137°; C3-C4-N7-C8 76°; C4-N7-C8-C9 -155°; hydrogen bond N7-H···O12 2.06 Å | 4.45
4: C1-C2-C3-C4 -116°; C2-C3-C4-C5 178°; C3-C4-C5-C6 1°; C3-C4-N7-C8 89°; C4-N7-C8-C9 -164°; hydrogen bond N7-H···O12 2.07 Å | 4.59
5: C1-C2-C3-C4 108°; C2-C3-C4-C5 171°; C3-C4-C5-C6 139°; C3-C4-N7-C8 -57°; C4-N7-C8-C9 156°; hydrogen bond N7-H···O12 2.07 Å | 5.10